A relaxed molecule, calculated positions (Å). Atoms in no particular order

atom x y z
C1 1.995 0.290 0.266
N2 -5.206 -0.116 -1.403
H3 -1.916 -2.116 1.476
C4 -2.806 -0.087 -1.166
H5 -6.236 -1.228 -0.013
C6 3.818 2.112 0.084
S7 0.297 0.199 -0.415
C8 -5.250 -0.911 -0.328
C9 -4.130 -1.328 0.370
H10 2.856 1.049 -1.600
H11 -1.873 0.267 -1.572
H12 -3.959 0.908 -2.673
C13 -0.411 -0.982 0.648
H14 2.815 -1.469 -0.758
H15 2.949 -1.272 2.304
H16 2.490 3.468 -1.083
C17 -3.991 0.272 -1.798
H18 4.026 1.914 1.125
H19 1.841 3.012 0.556
C20 3.090 -1.688 1.314
H21 4.683 2.353 -0.514
C22 2.719 1.320 -0.561
H23 0.303 -1.456 1.311
H24 -4.240 -1.973 1.232
C25 2.511 2.774 -0.257
C26 2.671 -1.039 0.228
H27 1.918 0.643 1.297
C28 -2.856 -0.912 -0.037
C29 -1.699 -1.366 0.726
H30 3.590 -2.642 1.241

Bonds of each atom but hydrogen, with their lengths:
C1: S7 1.832, C22 1.506, C26 1.492, H27 1.092
N2: C8 1.338, C17 1.335
C4: H11 1.077, C17 1.390, C28 1.399
C6: H18 1.080, H21 1.079, C22 1.500, C25 1.504
S7: C1 1.832, C13 1.740
C8: N2 1.338, H5 1.083, C9 1.384
C9: C8 1.384, H24 1.082, C28 1.401
C13: S7 1.740, H23 1.084, C29 1.346
C17: N2 1.335, C4 1.390, H12 1.082
C20: H15 1.083, C26 1.333, H30 1.080
C22: C1 1.506, C6 1.500, H10 1.082, C25 1.500
C25: C6 1.504, H16 1.079, H19 1.080, C22 1.500
C26: C1 1.492, H14 1.085, C20 1.333
C28: C4 1.399, C9 1.401, C29 1.458
C29: H3 1.083, C13 1.346, C28 1.458

Double bonds: C13=C29, C20=C26
Aromatic bonds: N2:C8, N2:C17, C4:C17, C4:C28, C8:C9, C9:C28

SMILES: C=C[C@H](S/C=C\c1ccncc1)C1CC1

Atoms in the order of the SMILES: C20, C26, C1, S7, C13, C29, C28, C4, C17, N2, C8, C9, C22, C25, C6